## Computed reaction thermochemistry (isolated molecules, 298.15 K, ±3 kJ/mol)

{"reaction": "CSc1ccc([N+](=O)[O-])c(C2CC2)c1 + O (water) → CSc1cccc(C2CC2)c1 + O[N+](=O)[O-] (nitric acid)", "type": "reverse of the nitration of the aromatic ring with nitric acid", "delta_h_kj_per_mol": 122}